Calculated reaction enthalpies from bond strengths (isolated molecules, 298.15 K, bond dissociation enthalpies in kJ/mol, machine-learned potential, ±2 kJ/mol):

CC(=O)C(=N)CC1CO1 + hydrogen ([H][H]) → N=CCC1CO1 + acetaldehyde (CC=O): ΔH 3.7 kJ/mol
  broken: C-C in CC(=O)C(=N)CC1CO1 341.9, H-H in hydrogen ([H][H]) 435.4
  formed: C-H in N=CCC1CO1 400.7, C-H in acetaldehyde (CC=O) 372.9

COCOC(=O)C(O)NC(C)=O + methane (C) → COCOC + CC(=O)NC(O)C=O: ΔH 121.7 kJ/mol
  broken: O-C in COCOC(=O)C(O)NC(C)=O 412.6, C-H in methane (C) 438.0
  formed: O-C in COCOC 347.7, C-H in CC(=O)NC(O)C=O 381.2

NC(=O)c1cc(O)no1 + chlorine (ClCl) → NC(=O)c1onc(O)c1Cl + hydrogen chloride (Cl): ΔH -92.0 kJ/mol
  broken: C-H in NC(=O)c1cc(O)no1 517.8, Cl-Cl in chlorine (ClCl) 242.0
  formed: C-Cl in NC(=O)c1onc(O)c1Cl 420.7, H-Cl in hydrogen chloride (Cl) 431.1

CC(CC=O)c1ccc(N)cc1 + ammonia (N) → formamide (NC=O) + CC(C)c1ccc(N)cc1: ΔH -41.3 kJ/mol
  broken: C-C in CC(CC=O)c1ccc(N)cc1 350.5, N-H in ammonia (N) 448.6
  formed: C-N in formamide (NC=O) 416.0, C-H in CC(C)c1ccc(N)cc1 424.4